Relaxed molecules: calculated positions (Å); atoms in the order of the SMILES, hydrogens last

## CC(=O)Nc1cccc(C(F)F)c1

Bonds of each atom but hydrogen, with their lengths:
C1: C2 1.511, H14 1.089, H15 1.088, H16 1.085
C2: C1 1.511, O3 1.214, N4 1.372
O3: C2 1.214
N4: C2 1.372, C5 1.405, H17 1.004
C5: N4 1.405, C6 1.395, C13 1.398
C6: C5 1.395, C7 1.391, H18 1.076
C7: C6 1.391, C8 1.387, H19 1.081
C8: C7 1.387, C9 1.392, H20 1.080
C9: C8 1.392, C10 1.500, C13 1.386
C10: C9 1.500, F11 1.359, F12 1.358, H21 1.089
F11: C10 1.359
F12: C10 1.358
C13: C5 1.398, C9 1.386, H22 1.082

Double bond: C2=O3
Aromatic bonds: C5:C6, C5:C13, C6:C7, C7:C8, C8:C9, C9:C13

Angles: C1–C2–O3 122°, C1–C2–N4 114°, O3–C2–N4 124°, C2–N4–C5 129°, N4–C5–C6 124°, N4–C5–C13 117°, C6–C5–C13 120°, C5–C6–C7 119°, C6–C7–C8 121°, C7–C8–C9 119°, C8–C9–C10 120°, C8–C9–C13 120°, C10–C9–C13 120°, C9–C10–F11 110°, C9–C10–F12 111°, F11–C10–F12 107°, C5–C13–C9 120°

atom  x (Å)   y (Å)   z (Å)
C1    -2.451  0.354   -3.119
C2    -1.067  0.185   -2.536
O3    -0.068  0.169   -3.225
N4    -1.055  0.087   -1.168
C5    0.050   -0.016  -0.307
C6    1.369   -0.107  -0.751
C7    2.393   -0.214  0.184
C8    2.131   -0.230  1.546
C9    0.812   -0.143  1.981
C10   0.516   -0.113  3.451
F11   1.323   -0.982  4.115
F12   -0.767  -0.486  3.696
C13   -0.221  -0.033  1.064
H14   -2.713  1.411   -3.109
H15   -3.206  -0.196  -2.562
H16   -2.433  0.012   -4.149
H17   -1.950  0.113   -0.713
H18   1.577   -0.095  -1.807
H19   3.413   -0.291  -0.167
H20   2.934   -0.322  2.262
H21   0.660   0.869   3.900
H22   -1.243  0.028   1.414

## C=C/C=C(\[SiH3])C(=O)C(C)=O

Bonds of each atom but hydrogen, with their lengths:
C1: C2 1.342, H11 1.079, H12 1.082
C2: C1 1.342, C3 1.447, H13 1.080
C3: C2 1.447, C4 1.357, H14 1.087
C4: C3 1.357, Si5 1.880, C6 1.487
Si5: C4 1.880, H15 1.479, H16 1.470, H17 1.471
C6: C4 1.487, O7 1.216, C8 1.533
O7: C6 1.216
C8: C6 1.533, C9 1.495, O10 1.213
C9: C8 1.495, H18 1.089, H19 1.084, H20 1.089
O10: C8 1.213

Double bonds: C1=C2, C3=C4, C6=O7, C8=O10

Angles: C1–C2–C3 121°, C2–C3–C4 127°, C3–C4–Si5 124°, C3–C4–C6 114°, Si5–C4–C6 122°, C4–C6–O7 125°, C4–C6–C8 117°, O7–C6–C8 118°, C6–C8–C9 117°, C6–C8–O10 119°, C9–C8–O10 124°

atom  x (Å)   y (Å)   z (Å)
C1    -3.365  1.901   0.465
C2    -2.088  1.778   0.072
C3    -1.404  0.504   0.135
C4    -0.113  0.244   -0.193
Si5   1.088   1.521   -0.872
C6    0.287   -1.172  0.023
O7    -0.487  -2.105  0.114
C8    1.785   -1.456  0.179
C9    2.188   -2.879  0.395
O10   2.565   -0.528  0.136
H11   -3.879  2.849   0.421
H12   -3.915  1.048   0.839
H13   -1.552  2.640   -0.297
H14   -1.996  -0.328  0.507
H15   0.266   2.591   -1.478
H16   1.902   0.946   -1.953
H17   1.919   2.144   0.169
H18   1.851   -3.484  -0.446
H19   3.265   -2.939  0.505
H20   1.686   -3.273  1.277

## C=C[C@H](O)C(=O)CCF

Bonds of each atom but hydrogen, with their lengths:
C1: C2 1.330, H10 1.079, H11 1.080
C2: C1 1.330, C3 1.507, H12 1.085
C3: C2 1.507, O4 1.394, C5 1.523, H13 1.101
O4: C3 1.394, H14 0.967
C5: C3 1.523, O6 1.210, C7 1.511
O6: C5 1.210
C7: C5 1.511, C8 1.508, H15 1.093, H16 1.090
C8: C7 1.508, F9 1.388, H17 1.088, H18 1.088
F9: C8 1.388

Double bonds: C1=C2, C5=O6

Angles: C1–C2–C3 123°, C2–C3–O4 112°, C2–C3–C5 110°, O4–C3–C5 110°, C3–C5–O6 120°, C3–C5–C7 118°, O6–C5–C7 122°, C5–C7–C8 112°, C7–C8–F9 109°

atom  x (Å)   y (Å)   z (Å)
C1    -2.496  0.028   1.610
C2    -1.328  0.489   1.173
C3    -1.003  0.664   -0.288
O4    -2.109  0.437   -1.106
C5    0.139   -0.261  -0.687
O6    -0.014  -1.037  -1.603
C7    1.430   -0.185  0.095
C8    2.630   -0.494  -0.765
F9    2.815   0.548   -1.663
H10   -3.278  -0.238  0.916
H11   -2.687  -0.073  2.668
H12   -0.553  0.777   1.875
H13   -0.625  1.687   -0.436
H14   -1.831  -0.237  -1.742
H15   1.361   -0.919  0.902
H16   1.543   0.796   0.557
H17   2.474   -1.404  -1.340
H18   3.533   -0.577  -0.164

## C=C[C@H](CC(C)=O)OC/C=C\CC#N

Bonds of each atom but hydrogen, with their lengths:
C1: C2 1.331, H15 1.083, H16 1.080
C2: C1 1.331, C3 1.497, H17 1.085
C3: C2 1.497, C4 1.517, O8 1.427, H18 1.094
C4: C3 1.517, C5 1.519, H19 1.092, H20 1.091
C5: C4 1.519, C6 1.501, O7 1.212
C6: C5 1.501, H21 1.091, H22 1.092, H23 1.086
O7: C5 1.212
O8: C3 1.427, C9 1.424
C9: O8 1.424, C10 1.507, H24 1.089, H25 1.092
C10: C9 1.507, C11 1.334, H26 1.083
C11: C10 1.334, C12 1.504, H27 1.082
C12: C11 1.504, C13 1.465, H28 1.088, H29 1.092
C13: C12 1.465, N14 1.156
N14: C13 1.156

Double bonds: C1=C2, C5=O7, C10=C11
Triple bond: C13#N14

Angles: C1–C2–C3 124°, C2–C3–C4 112°, C2–C3–O8 111°, C4–C3–O8 105°, C3–C4–C5 111°, C4–C5–C6 117°, C4–C5–O7 121°, C6–C5–O7 122°, C3–O8–C9 114°, O8–C9–C10 114°, C9–C10–C11 125°, C10–C11–C12 124°, C11–C12–C13 111°, C12–C13–N14 179°

atom  x (Å)   y (Å)   z (Å)
C1    -1.062  0.526   -3.391
C2    -1.391  -0.173  -2.307
C3    -0.468  -0.383  -1.147
C4    -0.176  -1.853  -0.914
C5    0.818   -2.032  0.221
C6    0.501   -3.081  1.246
O7    1.818   -1.350  0.280
O8    -1.054  0.071   0.072
C9    -1.252  1.480   0.125
C10   0.025   2.277   0.049
C11   1.039   2.166   0.908
C12   1.071   1.210   2.068
C13   1.463   1.887   3.307
N14   1.776   2.435   4.275
H15   -0.088  0.991   -3.478
H16   -1.746  0.644   -4.218
H17   -2.372  -0.629  -2.222
H18   0.476   0.143   -1.319
H19   0.265   -2.285  -1.815
H20   -1.105  -2.385  -0.704
H21   0.313   -4.038  0.756
H22   -0.420  -2.801  1.761
H23   1.315   -3.176  1.958
H24   -1.759  1.653   1.073
H25   -1.925  1.793   -0.676
H26   0.121   2.984   -0.766
H27   1.921   2.778   0.773
H28   0.104   0.733   2.214
H29   1.789   0.412   1.869

## SC/C=C\c1cccs1

Bonds of each atom but hydrogen, with their lengths:
S1: C2 1.827, H10 1.338
C2: S1 1.827, C3 1.488, H11 1.087, H12 1.089
C3: C2 1.488, C4 1.342, H13 1.082
C4: C3 1.342, C5 1.459, H14 1.083
C5: C4 1.459, C6 1.377, S9 1.726
C6: C5 1.377, C7 1.418, H15 1.078
C7: C6 1.418, C8 1.367, H16 1.079
C8: C7 1.367, S9 1.707, H17 1.077
S9: C5 1.726, C8 1.707

Double bond: C3=C4
Aromatic bonds: C5:C6, C5:S9, C6:C7, C7:C8, C8:S9

Angles: S1–C2–C3 112°, C2–C3–C4 126°, C3–C4–C5 127°, C4–C5–C6 131°, C4–C5–S9 118°, C6–C5–S9 110°, C5–C6–C7 113°, C6–C7–C8 113°, C7–C8–S9 111°, C5–S9–C8 93°

atom  x (Å)   y (Å)   z (Å)
S1    2.795   -0.713  1.403
C2    2.019   0.756   0.643
C3    0.836   1.228   1.412
C4    -0.447  0.994   1.094
C5    -0.953  0.219   -0.034
C6    -0.399  -0.821  -0.746
C7    -1.251  -1.308  -1.770
C8    -2.443  -0.642  -1.824
S9    -2.534  0.573   -0.629
H10   1.659   -1.393  1.596
H11   1.767   0.545   -0.393
H12   2.808   1.507   0.659
H13   1.040   1.797   2.309
H14   -1.205  1.431   1.733
H15   0.567   -1.247  -0.526
H16   -0.993  -2.121  -2.431
H17   -3.266  -0.805  -2.499

## CC(=O)Cc1cccc(CC#N)c1

Bonds of each atom but hydrogen, with their lengths:
C1: C2 1.504, H14 1.091, H15 1.089, H16 1.085
C2: C1 1.504, O3 1.211, C4 1.521
O3: C2 1.211
C4: C2 1.521, C5 1.509, H17 1.091, H18 1.088
C5: C4 1.509, C6 1.394, C13 1.394
C6: C5 1.394, C7 1.390, H19 1.083
C7: C6 1.390, C8 1.389, H20 1.081
C8: C7 1.389, C9 1.392, H21 1.083
C9: C8 1.392, C10 1.515, C13 1.392
C10: C9 1.515, C11 1.461, H22 1.090, H23 1.092
C11: C10 1.461, N12 1.156
N12: C11 1.156
C13: C5 1.394, C9 1.392, H24 1.083

Double bond: C2=O3
Triple bond: C11#N12
Aromatic bonds: C5:C6, C5:C13, C6:C7, C7:C8, C8:C9, C9:C13

Angles: C1–C2–O3 123°, C1–C2–C4 117°, O3–C2–C4 121°, C2–C4–C5 110°, C4–C5–C6 120°, C4–C5–C13 121°, C6–C5–C13 119°, C5–C6–C7 120°, C6–C7–C8 120°, C7–C8–C9 120°, C8–C9–C10 119°, C8–C9–C13 119°, C10–C9–C13 122°, C9–C10–C11 113°, C10–C11–N12 179°, C5–C13–C9 121°

atom  x (Å)   y (Å)   z (Å)
C1    3.080   -0.234  0.299
C2    2.607   0.246   -1.046
O3    3.106   -0.129  -2.084
C4    1.429   1.208   -1.048
C5    0.148   0.439   -0.839
C6    -0.321  -0.411  -1.839
C7    -1.483  -1.148  -1.642
C8    -2.181  -1.046  -0.445
C9    -1.719  -0.205  0.564
C10   -2.521  -0.102  1.845
C11   -1.789  0.531   2.939
N12   -1.195  1.041   3.789
C13   -0.556  0.532   0.360
H14   3.494   0.606   0.858
H15   2.240   -0.620  0.875
H16   3.839   -1.000  0.177
H17   1.550   1.946   -0.254
H18   1.419   1.715   -2.011
H19   0.232   -0.498  -2.766
H20   -1.843  -1.806  -2.420
H21   -3.083  -1.626  -0.294
H22   -2.829  -1.095  2.171
H23   -3.433  0.473   1.673
H24   -0.192  1.184   1.144

## C=C[C@H](OC(C)=N)c1cccs1

Bonds of each atom but hydrogen, with their lengths:
C1: C2 1.330, H13 1.080, H14 1.080
C2: C1 1.330, C3 1.498, H15 1.083
C3: C2 1.498, O4 1.437, C8 1.499, H16 1.091
O4: C3 1.437, C5 1.348
C5: O4 1.348, C6 1.497, N7 1.270
C6: C5 1.497, H17 1.086, H18 1.090, H19 1.088
N7: C5 1.270, H20 1.013
C8: C3 1.499, C9 1.367, S12 1.722
C9: C8 1.367, C10 1.420, H21 1.079
C10: C9 1.420, C11 1.366, H22 1.079
C11: C10 1.366, S12 1.711, H23 1.077
S12: C8 1.722, C11 1.711

Double bonds: C1=C2, C5=N7
Aromatic bonds: C8:C9, C8:S12, C9:C10, C10:C11, C11:S12

Angles: C1–C2–C3 125°, C2–C3–O4 108°, C2–C3–C8 112°, O4–C3–C8 110°, C3–O4–C5 117°, O4–C5–C6 110°, O4–C5–N7 122°, C6–C5–N7 128°, C3–C8–C9 128°, C3–C8–S12 121°, C9–C8–S12 111°, C8–C9–C10 113°, C9–C10–C11 112°, C10–C11–S12 112°, C8–S12–C11 92°

atom  x (Å)   y (Å)   z (Å)
C1    1.993   0.696   2.296
C2    0.819   1.124   1.841
C3    -0.069  0.376   0.894
O4    0.561   -0.878  0.586
C5    -0.250  -1.906  0.265
C6    0.570   -3.106  -0.094
N7    -1.515  -1.793  0.289
C8    -0.335  1.147   -0.364
C9    -1.518  1.254   -1.041
C10   -1.408  2.035   -2.222
C11   -0.139  2.500   -2.418
S12   0.922   2.004   -1.171
H13   2.574   1.303   2.974
H14   2.393   -0.263  2.000
H15   0.435   2.092   2.139
H16   -1.032  0.168   1.363
H17   -0.066  -3.955  -0.325
H18   1.193   -2.873  -0.957
H19   1.232   -3.361  0.731
H20   -1.940  -2.676  0.034
H21   -2.419  0.765   -0.703
H22   -2.227  2.239   -2.894
H23   0.227   3.112   -3.225

## N#CC/C=C/C=C/C=C/CCO

Bonds of each atom but hydrogen, with their lengths:
N1: C2 1.155
C2: N1 1.155, C3 1.462
C3: C2 1.462, C4 1.503, H13 1.092, H14 1.093
C4: C3 1.503, C5 1.339, H15 1.084
C5: C4 1.339, C6 1.447, H16 1.086
C6: C5 1.447, C7 1.346, H17 1.085
C7: C6 1.346, C8 1.447, H18 1.087
C8: C7 1.447, C9 1.342, H19 1.087
C9: C8 1.342, C10 1.494, H20 1.084
C10: C9 1.494, C11 1.523, H21 1.092, H22 1.096
C11: C10 1.523, O12 1.419, H23 1.088, H24 1.094
O12: C11 1.419, H25 0.959

Double bonds: C4=C5, C6=C7, C8=C9
Triple bond: N1#C2

Angles: N1–C2–C3 179°, C2–C3–C4 113°, C3–C4–C5 125°, C4–C5–C6 123°, C5–C6–C7 123°, C6–C7–C8 124°, C7–C8–C9 124°, C8–C9–C10 124°, C9–C10–C11 112°, C10–C11–O12 112°

atom  x (Å)   y (Å)   z (Å)
N1    -1.976  5.323   0.523
C2    -0.965  5.121   1.044
C3    0.314   4.842   1.695
C4    0.749   3.409   1.566
C5    0.070   2.449   0.926
C6    0.528   1.080   0.827
C7    -0.154  0.117   0.180
C8    0.295   -1.255  0.075
C9    -0.391  -2.215  -0.564
C10   0.068   -3.631  -0.692
C11   0.130   -4.094  -2.142
O12   -1.140  -4.064  -2.774
H13   0.227   5.120   2.747
H14   1.066   5.507   1.263
H15   1.693   3.172   2.044
H16   -0.875  2.690   0.449
H17   1.473   0.834   1.301
H18   -1.099  0.366   -0.295
H19   1.242   -1.501  0.548
H20   -1.332  -1.964  -1.041
H21   1.054   -3.746  -0.236
H22   -0.614  -4.296  -0.150
H23   0.762   -3.423  -2.720
H24   0.565   -5.097  -2.193
H25   -1.687  -4.746  -2.380